Molecules in contact (calculated, gas phase, best geometry found, against the relaxed molecules far apart, ±0.1 kcal/mol)

pair,binding energy (kcal/mol),closest contact
CN(C)C1CC1 with CNC(C)=O,3.7,H···H 2.50 Å
NC(N)=[NH2+] with NO,16.7,H···O 1.92 Å